# Conformers, calculated (isolated molecules, atoms numbered as in the SMILES, hydrogens last, machine-learned potential, ±0.1 kcal/mol)

## O=C(O)c1cc(Br)ccc1B(O)O

conformer	shape	relative energy (kcal/mol)
1	O1-C2-O3-H14 -2°; O1-C2-C4-C5 -6°; C9-C10-B11-O12 -84°; C10-B11-O12-H18 -9°; C10-B11-O13-H19 -176°	0.00
2	O1-C2-O3-H14 0°; O1-C2-C4-C5 -179°; C9-C10-B11-O12 83°; C10-B11-O12-H18 10°; C10-B11-O13-H19 -10°	0.47
3	O1-C2-O3-H14 2°; O1-C2-C4-C5 8°; C9-C10-B11-O12 78°; C10-B11-O12-H18 -177°; C10-B11-O13-H19 178°	3.27

## C=C(C)CC(=O)O/N=C/CO

conformer	shape	relative energy (kcal/mol)
1	C1-C2-C4-C5 -115°; C2-C4-C5-O6 -88°; C4-C5-O7-N8 -175°; C5-O7-N8-C9 -179°; N8-C9-C10-O11 1°; hydrogen bond O11-H···N8 2.07 Å	0.00
2	C1-C2-C4-C5 -114°; C2-C4-C5-O6 1°; C4-C5-O7-N8 179°; C5-O7-N8-C9 176°; N8-C9-C10-O11 0°; hydrogen bond O11-H···N8 2.08 Å	0.03
3	C1-C2-C4-C5 6°; C2-C4-C5-O6 -92°; C4-C5-O7-N8 -178°; C5-O7-N8-C9 175°; N8-C9-C10-O11 1°; hydrogen bond O11-H···N8 2.08 Å	0.69
4	C1-C2-C4-C5 -115°; C2-C4-C5-O6 -87°; C4-C5-O7-N8 -176°; C5-O7-N8-C9 -179°; N8-C9-C10-O11 -119°	0.96
5	C1-C2-C4-C5 -114°; C2-C4-C5-O6 4°; C4-C5-O7-N8 -178°; C5-O7-N8-C9 179°; N8-C9-C10-O11 -120°	0.98

## C=C[C@H]1CCc2cc([C@H](C)[C@H]3NCO[C@H]3S(N)(=O)=O)ccc2C1

conformer	shape	relative energy (kcal/mol)
1	C1-C2-C3-C4 119°; C7-C8-C9-C10 64°; C8-C9-C11-N12 173°; O14-C15-S16-N17 -48°; C15-S16-N17-H42 54°; hydrogen bond N12-H···O18 2.24 Å	0.00
2	C1-C2-C3-C4 -4°; C7-C8-C9-C10 61°; C8-C9-C11-N12 170°; O14-C15-S16-N17 -48°; C15-S16-N17-H42 -75°; hydrogen bond N12-H···O19 2.24 Å	0.45
3	C1-C2-C3-C4 121°; C7-C8-C9-C10 -111°; C8-C9-C11-N12 174°; O14-C15-S16-N17 -53°; C15-S16-N17-H42 91°; hydrogen bond N12-H···O19 2.26 Å	0.83
4	C1-C2-C3-C4 -3°; C7-C8-C9-C10 63°; C8-C9-C11-N12 171°; O14-C15-S16-N17 -53°; C15-S16-N17-H42 90°; hydrogen bond N12-H···O19 2.25 Å	1.56
5	C1-C2-C3-C4 -119°; C7-C8-C9-C10 75°; C8-C9-C11-N12 94°; O14-C15-S16-N17 -54°; C15-S16-N17-H42 59°	2.85